Calculated positions (Å), relaxed molecules. Atoms in the order of the SMILES, hydrogens last

Cc1ccc(CC#Cc2ccc(Cl)cc2)cc1

{"atoms": ["C", "C", "C", "C", "C", "C", "C", "C", "C", "C", "C", "C", "Cl", "C", "C", "C", "C", "H", "H", "H", "H", "H", "H", "H", "H", "H", "H", "H", "H", "H"],
 "positions": [[-3.929, 2.409, -2.576], [-2.917, 2.216, -1.482], [-3.292, 1.756, -0.224], [-2.347, 1.567, 0.781], [-1.003, 1.834, 0.55], [0.03, 1.616, 1.632], [0.817, 0.402, 1.407], [1.451, -0.605, 1.201], [2.186, -1.807, 0.955], [3.449, -2.001, 1.525], [4.161, -3.167, 1.288], [3.607, -4.147, 0.475], [4.494, -5.603, 0.174], [2.356, -3.978, -0.104], [1.65, -2.808, 0.138], [-0.622, 2.296, -0.709], [-1.565, 2.485, -1.708], [-4.943, 2.325, -2.19], [-3.804, 1.657, -3.357], [-3.821, 3.387, -3.044], [-4.334, 1.545, -0.023], [-2.661, 1.208, 1.753], [-0.465, 1.547, 2.602], [0.704, 2.472, 1.679], [3.869, -1.23, 2.156], [5.136, -3.32, 1.726], [1.945, -4.752, -0.733], [0.676, -2.662, -0.306], [0.422, 2.505, -0.907], [-1.25, 2.849, -2.678]]}

Angles: C1–C2–C3 121°, C1–C2–C17 121°, C3–C2–C17 118°, C2–C3–C4 121°, C3–C4–C5 121°, C4–C5–C6 121°, C4–C5–C16 119°, C6–C5–C16 120°, C5–C6–C7 112°, C6–C7–C8 179°, C7–C8–C9 179°, C8–C9–C10 121°, C8–C9–C15 120°, C10–C9–C15 119°, C9–C10–C11 121°, C10–C11–C12 119°, C11–C12–Cl13 119°, C11–C12–C14 121°, Cl13–C12–C14 119°, C12–C14–C15 119°, C9–C15–C14 121°, C5–C16–C17 121°, C2–C17–C16 121°

C=C(CO/C=C\[N+](=O)[O-])c1ccc([N+](=O)[O-])cc1

{"atoms": ["C", "C", "C", "O", "C", "C", "N", "O", "O", "C", "C", "C", "C", "N", "O", "O", "C", "C", "H", "H", "H", "H", "H", "H", "H", "H", "H", "H"],
 "positions": [[2.718, 1.14, 0.885], [1.84, 0.501, 0.103], [2.281, -0.743, -0.618], [1.329, -1.809, -0.512], [1.155, -2.277, 0.722], [0.205, -3.137, 1.108], [-0.822, -3.665, 0.253], [-1.609, -4.445, 0.784], [-0.864, -3.316, -0.919], [0.46, 0.984, -0.127], [-0.164, 1.82, 0.807], [-1.45, 2.292, 0.599], [-2.114, 1.911, -0.556], [-3.479, 2.404, -0.782], [-4.029, 2.089, -1.826], [-3.979, 3.1, 0.089], [-1.541, 1.07, -1.493], [-0.253, 0.603, -1.267], [2.487, 2.083, 1.359], [3.709, 0.74, 1.044], [2.372, -0.571, -1.688], [3.25, -1.071, -0.238], [1.855, -1.934, 1.478], [0.146, -3.494, 2.119], [0.351, 2.087, 1.719], [-1.942, 2.931, 1.313], [-2.099, 0.781, -2.37], [0.182, -0.075, -1.985]]}

Angles: C1–C2–C3 119°, C1–C2–C10 123°, C3–C2–C10 118°, C2–C3–O4 113°, C3–O4–C5 115°, O4–C5–C6 126°, C5–C6–N7 125°, C6–N7–O8 116°, C6–N7–O9 119°, O8–N7–O9 125°, C2–C10–C11 120°, C2–C10–C18 121°, C11–C10–C18 119°, C10–C11–C12 121°, C11–C12–C13 118°, C12–C13–N14 119°, C12–C13–C17 122°, N14–C13–C17 119°, C13–N14–O15 118°, C13–N14–O16 118°, O15–N14–O16 125°, C13–C17–C18 119°, C10–C18–C17 121°

C5=C6 Z: O4 and N7 on the same side

COc1ccc([C@@H]2O[C@H]2P(C)C)cc1

{"atoms": ["C", "O", "C", "C", "C", "C", "C", "O", "C", "P", "C", "C", "C", "C", "H", "H", "H", "H", "H", "H", "H", "H", "H", "H", "H", "H", "H", "H", "H"],
 "positions": [[-3.148, 4.187, 1.626], [-1.78, 4.056, 1.293], [-1.332, 2.802, 1.025], [-2.119, 1.656, 1.077], [-1.547, 0.42, 0.781], [-0.211, 0.311, 0.425], [0.361, -1.011, 0.077], [1.78, -1.159, 0.194], [1.192, -1.206, -1.121], [1.263, -2.76, -2.088], [1.003, -3.982, -0.745], [3.093, -2.862, -2.222], [0.571, 1.469, 0.388], [0.02, 2.7, 0.684], [-3.318, 5.248, 1.777], [-3.786, 3.829, 0.817], [-3.385, 3.645, 2.543], [-3.162, 1.706, 1.35], [-2.162, -0.47, 0.83], [-0.199, -1.867, 0.443], [1.389, -0.31, -1.705], [1.564, -3.716, 0.151], [-0.056, -4.069, -0.508], [1.341, -4.955, -1.104], [3.455, -2.068, -2.875], [3.568, -2.77, -1.246], [3.368, -3.817, -2.67], [1.621, 1.389, 0.141], [0.615, 3.602, 0.664]]}

Angles: C1–O2–C3 117°, O2–C3–C4 125°, O2–C3–C14 116°, C4–C3–C14 120°, C3–C4–C5 119°, C4–C5–C6 121°, C5–C6–C7 120°, C5–C6–C13 119°, C7–C6–C13 121°, C6–C7–O8 117°, C6–C7–C9 122°, O8–C7–C9 60°, C7–O8–C9 62°, C7–C9–O8 59°, C7–C9–P10 124°, O8–C9–P10 120°, C9–P10–C11 100°, C9–P10–C12 97°, C11–P10–C12 99°, C6–C13–C14 121°, C3–C14–C13 120°

CC(C)[C@@H]1C(=O)OC[C@H]1C(=O)O

{"atoms": ["C", "C", "C", "C", "C", "O", "O", "C", "C", "C", "O", "O", "H", "H", "H", "H", "H", "H", "H", "H", "H", "H", "H", "H"],
 "positions": [[-0.754, 1.671, 1.323], [0.494, 0.811, 1.154], [0.468, -0.379, 2.105], [0.7, 0.346, -0.286], [0.846, 1.501, -1.263], [1.365, 2.559, -1.07], [0.285, 1.17, -2.453], [-0.19, -0.178, -2.415], [-0.397, -0.5, -0.929], [-0.238, -1.973, -0.67], [0.792, -2.582, -0.793], [-1.394, -2.554, -0.301], [-0.742, 2.528, 0.652], [-0.808, 2.046, 2.344], [-1.663, 1.096, 1.143], [1.362, 1.431, 1.388], [1.351, -1.007, 1.988], [-0.414, -0.999, 1.93], [0.424, -0.039, 3.14], [1.635, -0.221, -0.349], [-1.104, -0.226, -3.0], [0.566, -0.833, -2.848], [-1.385, -0.174, -0.612], [-1.202, -3.493, -0.173]]}

Angles: C1–C2–C3 111°, C1–C2–C4 113°, C3–C2–C4 111°, C2–C4–C5 113°, C2–C4–C9 118°, C5–C4–C9 103°, C4–C5–O6 128°, C4–C5–O7 110°, O6–C5–O7 123°, C5–O7–C8 110°, O7–C8–C9 106°, C4–C9–C8 101°, C4–C9–C10 113°, C8–C9–C10 111°, C9–C10–O11 125°, C9–C10–O12 112°, O11–C10–O12 123°